Proton affinities of C=CCN(C)C(=O)CS(C)(=O)=O, computed (isolated molecules, 298.15 K, machine-learned potential, ±0.5 kcal/mol):

{"ion_formed": "C=CCN(C)C(=[OH+])CS(C)(=O)=O", "atom": "O", "proton_affinity_kcal_per_mol": 216.5}